Computed positions (Å), relaxed positions (Å), forces (eV/Å, ±0.009) and work on the way back, half of force times distance (eV), a distorted molecule. Atoms in the order of the SMILES, hydrogens last

O=C1OC[C@@H](C2CC2)[C@H]1Oc1ccccc1:

Positions:
O1 -3.152 0.744 0.759
C2 -2.373 0.158 -0.114
O3 -2.922 -0.195 -1.436
C4 -1.665 -0.987 -2.153
C5 -0.892 -1.447 -0.974
C6 0.455 -1.835 -1.290
C7 1.223 -2.860 -0.675
C8 0.741 -3.105 -1.960
C9 -1.006 -0.427 -0.052
O10 -0.082 0.733 -0.162
C11 0.352 1.539 0.711
C12 -0.279 1.749 1.846
C13 0.086 2.716 2.854
C14 1.314 3.434 2.570
C15 1.936 3.020 1.384
C16 1.525 2.255 0.509
H17 -2.290 -1.577 -2.741
H18 -1.154 -0.162 -2.691
H19 -1.406 -2.380 -0.616
H20 1.127 -1.124 -1.793
H21 2.309 -2.819 -0.505
H22 0.784 -3.355 0.284
H23 1.480 -3.379 -2.661
H24 -0.143 -3.857 -2.045
H25 -0.803 -0.702 1.155
H26 -1.240 1.165 2.034
H27 -0.389 2.854 3.614
H28 1.535 4.134 3.336
H29 2.887 3.636 1.183
H30 2.071 2.048 -0.369

Relaxed positions:
O1 -3.137 0.669 0.626
C2 -2.413 0.111 -0.146
O3 -2.781 -0.184 -1.412
C4 -1.724 -0.893 -2.086
C5 -0.863 -1.475 -0.970
C6 0.527 -1.855 -1.378
C7 1.270 -2.877 -0.568
C8 0.764 -3.230 -1.940
C9 -0.976 -0.380 0.080
O10 -0.058 0.644 -0.262
C11 0.313 1.535 0.716
C12 -0.415 1.765 1.877
C13 0.068 2.689 2.802
C14 1.247 3.382 2.572
C15 1.957 3.150 1.396
C16 1.496 2.229 0.468
H17 -2.185 -1.643 -2.722
H18 -1.162 -0.185 -2.696
H19 -1.377 -2.354 -0.568
H20 1.115 -1.050 -1.794
H21 2.332 -2.744 -0.439
H22 0.759 -3.310 0.280
H23 1.485 -3.335 -2.735
H24 -0.085 -3.895 -2.004
H25 -0.822 -0.716 1.105
H26 -1.359 1.270 2.047
H27 -0.500 2.871 3.703
H28 1.610 4.097 3.295
H29 2.877 3.684 1.201
H30 2.037 2.030 -0.446

Forces:
O1 4.546 -2.949 -4.429
C2 -6.797 1.592 0.675
O3 3.484 -0.053 2.220
C4 -2.154 4.237 0.939
C5 -0.724 -4.039 -2.481
C6 3.044 2.483 -3.223
C7 1.825 -2.331 7.314
C8 -3.826 -4.678 -2.301
C9 0.973 5.029 9.645
O10 -1.096 -4.302 -6.276
C11 1.191 1.504 1.861
C12 -4.113 0.256 5.147
C13 7.935 -1.509 -10.829
C14 -4.228 -2.897 0.837
C15 6.175 9.161 6.261
C16 -2.758 -5.948 -6.187
H17 -0.067 -1.575 -1.042
H18 -0.268 -0.775 0.056
H19 0.230 0.917 0.244
H20 -0.822 0.602 0.696
H21 -0.614 0.571 -0.321
H22 0.457 0.661 -1.949
H23 0.506 0.759 -1.202
H24 1.471 1.381 0.184
H25 -0.685 0.013 -3.141
H26 1.328 0.967 -0.253
H27 -5.554 1.455 8.474
H28 1.174 0.718 -0.122
H29 -1.199 -1.194 0.110
H30 0.566 -0.055 -0.906

Work:
O1 0.439
C2 0.088
O3 0.272
C4 0.294
C5 0.041
C6 0.227
C7 0.454
C8 0.225
C9 0.769
O10 0.492
C11 -0.022
C12 0.362
C13 0.231
C14 0.218
C15 0.698
C16 0.244
H17 0.039
H18 0.010
H19 0.021
H20 0.027
H21 0.004
H22 0.013
H23 0.062
H24 0.020
H25 0.085
H26 -0.030
H27 0.698
H28 0.033
H29 -0.022
H30 0.026

Sum of the work: 6.018 eV. Energy above the relaxed shape: 5.936 eV